Proton affinities, calculated (isolated molecules, 298.15 K, from a machine-learned potential, ±2 kJ/mol)

COc1ccc(CNC(=O)CN)cc1:

ion formed,atom,proton affinity (kJ/mol)
COc1ccc(CNC(=[OH+])CN)cc1,O,940
COc1ccc(CNC(=O)C[NH3+])cc1,N,937
C[OH+]c1ccc(CNC(=O)CN)cc1,O,800

N#CCNC(=O)c1cccc([N+](=O)[O-])c1:

ion formed,atom,proton affinity (kJ/mol)
N#CCNC(=[OH+])c1cccc([N+](=O)[O-])c1,O,830

CCc1ccc2ccc(F)cc2n1:

ion formed,atom,proton affinity (kJ/mol)
CCc1ccc2ccc(F)cc2[nH+]1,N,959

CS(=O)(=O)c1coc(CN)n1:

ion formed,atom,proton affinity (kJ/mol)
CS(=O)(=O)c1coc(CN)[nH+]1,N,892
CS(=O)(=O)c1coc(C[NH3+])n1,N,878
CS(=O)(=[OH+])c1coc(CN)n1,O,817

NC(Cc1ccccc1)Cc1ccco1:

ion formed,atom,proton affinity (kJ/mol)
[NH3+]C(Cc1ccccc1)Cc1ccco1,N,965

CN(CBr)C(=O)C[N+](=O)[O-]:

ion formed,atom,proton affinity (kJ/mol)
CN(CBr)C(=[OH+])C[N+](=O)[O-],O,852